**Calculated conformers (gas phase, atoms numbered as in the SMILES, hydrogens last, ±0.1 kcal/mol)**

**NCC[SiH2][SiH3]**

conformer: shape | relative energy (kcal/mol)
- 1: H6-N1-C2-C3 -172°; N1-C2-C3-Si4 54°; C2-C3-Si4-Si5 -66° | 0.00
- 2: H6-N1-C2-C3 -65°; N1-C2-C3-Si4 -49°; C2-C3-Si4-Si5 -44° | 0.75
- 3: H6-N1-C2-C3 -58°; N1-C2-C3-Si4 180°; C2-C3-Si4-Si5 180° | 1.57
- 4: H6-N1-C2-C3 -179°; N1-C2-C3-Si4 175°; C2-C3-Si4-Si5 59° | 1.64
- 5: H6-N1-C2-C3 64°; N1-C2-C3-Si4 177°; C2-C3-Si4-Si5 -180° | 1.66

**CS(=O)(=O)CNc1cccc(C(=O)O)c1**

- 1: C1-S2-C5-N6 72°; S2-C5-N6-C7 -82°; C5-N6-C7-C8 150°; C10-C11-C12-O13 -176°; C11-C12-O14-H25 -180° | 0.00
- 2: C1-S2-C5-N6 68°; S2-C5-N6-C7 -83°; C5-N6-C7-C8 -36°; C10-C11-C12-O13 -179°; C11-C12-O14-H25 -180° | 0.72
- 3: C1-S2-C5-N6 69°; S2-C5-N6-C7 -82°; C5-N6-C7-C8 -38°; C10-C11-C12-O13 0°; C11-C12-O14-H25 -180° | 0.74
- 4: C1-S2-C5-N6 70°; S2-C5-N6-C7 -178°; C5-N6-C7-C8 -165°; C10-C11-C12-O13 180°; C11-C12-O14-H25 180° | 1.07
- 5: C1-S2-C5-N6 -70°; S2-C5-N6-C7 180°; C5-N6-C7-C8 166°; C10-C11-C12-O13 -1°; C11-C12-O14-H25 180° | 1.41

**C=CCOC/C=C/CC(=O)O**

- 1: C1-C2-C3-O4 -122°; C2-C3-O4-C5 65°; C3-O4-C5-C6 65°; O4-C5-C6-C7 -118°; C6-C7-C8-C9 -120° | 0.00
- 2: C1-C2-C3-O4 -120°; C2-C3-O4-C5 168°; C3-O4-C5-C6 -78°; O4-C5-C6-C7 -9°; C6-C7-C8-C9 -120° | 1.31
- 3: C1-C2-C3-O4 129°; C2-C3-O4-C5 179°; C3-O4-C5-C6 73°; O4-C5-C6-C7 -118°; C6-C7-C8-C9 -124° | 1.50
- 4: C1-C2-C3-O4 0°; C2-C3-O4-C5 175°; C3-O4-C5-C6 -80°; O4-C5-C6-C7 -7°; C6-C7-C8-C9 -121° | 1.54
- 5: C1-C2-C3-O4 -1°; C2-C3-O4-C5 177°; C3-O4-C5-C6 -72°; O4-C5-C6-C7 124°; C6-C7-C8-C9 -128° | 1.55

**C=CCOC/C=C\CC(=O)O**

- 1: C1-C2-C3-O4 -118°; C2-C3-O4-C5 74°; C3-O4-C5-C6 -174°; O4-C5-C6-C7 70°; C6-C7-C8-C9 -103°; hydrogen bond O11-H···O4 1.78 Å | 0.00
- 2: C1-C2-C3-O4 -128°; C2-C3-O4-C5 65°; C3-O4-C5-C6 66°; O4-C5-C6-C7 -125°; C6-C7-C8-C9 130° | 0.34
- 3: C1-C2-C3-O4 -119°; C2-C3-O4-C5 -178°; C3-O4-C5-C6 -178°; O4-C5-C6-C7 66°; C6-C7-C8-C9 -104°; hydrogen bond O11-H···O4 1.81 Å | 0.56
- 4: C1-C2-C3-O4 -1°; C2-C3-O4-C5 -176°; C3-O4-C5-C6 -72°; O4-C5-C6-C7 120°; C6-C7-C8-C9 -101° | 1.98
- 5: C1-C2-C3-O4 0°; C2-C3-O4-C5 -179°; C3-O4-C5-C6 -72°; O4-C5-C6-C7 119°; C6-C7-C8-C9 -120° | 2.36

**ClCc1cc(-c2cccs2)n[nH]1**

- 1: Cl1-C2-C3-C4 -121°; C4-C5-C6-C7 0° | 0.00
- 2: Cl1-C2-C3-C4 -126°; C4-C5-C6-C7 179° | 0.34

**O[C@](/C=N/c1ccccc1)(c1ccccn1)c1c[nH]nn1**

- 1: H22-O1-C2-C3 107°; O1-C2-C3-N4 -123°; C3-N4-C5-C6 -133°; O1-C2-C11-C12 -169°; O1-C2-C17-C18 14°; hydrogen bond O1-H···N16 1.90 Å | 0.00
- 2: H22-O1-C2-C3 109°; O1-C2-C3-N4 -128°; C3-N4-C5-C6 -47°; O1-C2-C11-C12 -171°; O1-C2-C17-C18 7°; hydrogen bond O1-H···N16 1.89 Å | 0.26
- 3: H22-O1-C2-C3 -3°; O1-C2-C3-N4 1°; C3-N4-C5-C6 -43°; O1-C2-C11-C12 3°; O1-C2-C17-C18 59°; hydrogen bond O1-H···N4 1.95 Å | 0.33
- 4: H22-O1-C2-C3 3°; O1-C2-C3-N4 -2°; C3-N4-C5-C6 -140°; O1-C2-C11-C12 -22°; O1-C2-C17-C18 7°; hydrogen bond O1-H···N4 1.95 Å | 0.56
- 5: H22-O1-C2-C3 4°; O1-C2-C3-N4 -2°; C3-N4-C5-C6 -42°; O1-C2-C11-C12 -32°; O1-C2-C17-C18 3°; hydrogen bond O1-H···N4 1.95 Å | 0.64